**Vibrations (computed, gas phase, harmonic)**

O=C(Cc1ccc(Cl)cc1)OC[N+](=O)[O-], C9H8ClNO4

Vibrational wavenumbers, cm⁻¹: 13, 22, 34, 51, 73, 96, 131, 226, 293, 314, 335, 353, 379, 415, 422, 500, 528, 572, 600, 642, 677, 702, 728, 785, 821, 843, 852, 879, 918, 958, 967, 984, 1037, 1108, 1120, 1121, 1141, 1174, 1198, 1225, 1265, 1304, 1313, 1331, 1342, 1385, 1412, 1441, 1475, 1480, 1532, 1623, 1641, 1647, 1829, 3078, 3124, 3144, 3181, 3187, 3205, 3214, 3215
Zero-point energy: 103.8 kcal/mol
Entropy at 298.15 K (vibrations below 60 cm^-1 counted as 60): 498.0 J/(mol K)
Rotational constants (GHz): 1.497, 0.200, 0.193

O=C(Cc1ccc(F)cc1)OCB(O)O, C9H10BFO4

Vibrational wavenumbers, cm⁻¹: 23, 28, 39, 49, 80, 91, 165, 240, 248, 314, 346, 372, 418, 423, 433, 439, 460, 525, 528, 561, 621, 645, 667, 706, 739, 780, 815, 834, 843, 857, 884, 928, 959, 971, 980, 1012, 1030, 1036, 1052, 1112, 1154, 1179, 1221, 1263, 1269, 1281, 1313, 1318, 1332, 1348, 1408, 1450, 1456, 1468, 1484, 1552, 1642, 1658, 1794, 3079, 3085, 3134, 3150, 3188, 3189, 3217, 3218, 3827, 3857
Zero-point energy: 118.3 kcal/mol
Entropy at 298.15 K (vibrations below 60 cm^-1 counted as 60): 499.0 J/(mol K)
Rotational constants (GHz): 0.933, 0.385, 0.321